Geometry and vibrations, calculated (gas phase, Å, at the energy minimum):

C#CC[C@@H]1CC[C@H](CCl)C1, C9H13Cl

23
C#CC[C@@H]1CC[C@H](CCl)C1 C9H13Cl
H -0.082 -0.420 -2.642
H -0.782 0.465 1.088
C -0.498 -0.386 0.464
Cl -2.542 2.036 -0.284
H -1.519 -1.387 -1.157
H 0.636 1.789 -0.690
H -3.254 -0.164 0.083
H -3.222 0.258 -1.639
H -0.892 1.124 -2.416
C -0.386 0.313 -1.894
H 2.885 0.433 0.758
H 1.735 0.866 -1.720
C 1.883 0.255 1.153
C 0.956 -0.206 0.032
H 1.520 1.209 1.543
H 1.332 -1.154 -0.366
C 0.834 0.799 -1.110
C -2.665 0.297 -0.706
H 2.054 -2.236 3.922
H -0.662 -1.293 1.044
C -1.307 -0.361 -0.845
C 1.965 -0.711 2.248
C 2.009 -1.526 3.135

Harmonic vibrations (cm^-1): 39, 52, 97, 134, 187, 210, 266, 340, 350, 405, 438, 516, 583, 608, 642, 648, 717, 793, 854, 860, 896, 926, 946, 965, 993, 1033, 1064, 1084, 1113, 1123, 1175, 1184, 1233, 1239, 1266, 1292, 1300, 1316, 1334, 1340, 1349, 1370, 1382, 1403, 1480, 1489, 1490, 1496, 1512, 2173, 3020, 3030, 3033, 3037, 3042, 3057, 3077, 3084, 3095, 3107, 3111, 3144, 3464
Zero-point energy: 520.4 kJ/mol
Entropy at 298.15 K (vibrations below 60 cm^-1 counted as 60): 425.0 J/(mol K)
Rotational constants (GHz): 2.013, 0.585, 0.542

C#CC[C@@H]1CC[C@@H](Cc2ccccc2)C1, C15H18

33
C#CC[C@@H]1CC[C@@H](Cc2ccccc2)C1 C15H18
C -0.851 0.317 -2.262
H 1.028 -2.107 -3.944
H 0.664 -1.742 1.455
H 0.922 0.026 -0.278
H 1.882 0.357 2.246
H -2.488 1.882 3.966
C 0.923 0.694 2.620
H 0.396 -0.600 -4.581
C 0.864 1.760 3.509
C 0.011 -0.578 -0.228
C 1.975 -0.390 -3.228
C -0.365 2.195 3.997
C -1.464 0.486 2.700
H -1.157 -1.686 -3.016
C -0.167 -1.078 1.202
H -1.202 1.254 -0.303
H -2.088 -0.248 -0.575
H 1.775 2.249 3.824
C -0.239 0.042 2.203
C -0.336 -1.094 -2.609
H -0.413 3.022 4.691
C -1.529 1.554 3.590
H -1.081 -1.677 1.254
H -0.061 1.047 -2.448
H -2.374 -0.010 2.387
C 0.766 -1.083 -3.674
C 2.956 0.186 -2.829
H 3.825 0.695 -2.491
H 1.124 -2.118 -1.313
H -1.713 0.602 -2.864
C -1.142 0.269 -0.765
C 0.116 -1.706 -1.261
H -0.556 -2.518 -0.975

Harmonic vibrations (cm^-1): 20, 27, 54, 72, 96, 146, 187, 197, 244, 332, 344, 354, 365, 406, 411, 477, 556, 582, 602, 629, 639, 642, 649, 711, 764, 778, 827, 838, 858, 871, 908, 913, 916, 928, 966, 985, 986, 1003, 1019, 1025, 1050, 1066, 1079, 1104, 1116, 1135, 1154, 1168, 1175, 1198, 1233, 1239, 1249, 1277, 1284, 1307, 1314, 1331, 1336, 1350, 1355, 1362, 1368, 1388, 1401, 1481, 1486, 1488, 1491, 1495, 1510, 1533, 1632, 1654, 2171, 3011, 3020, 3025, 3034, 3038, 3042, 3055, 3070, 3080, 3089, 3097, 3103, 3165, 3170, 3184, 3193, 3206, 3464
Zero-point energy: 755.7 kJ/mol
Entropy at 298.15 K (vibrations below 60 cm^-1 counted as 60): 493.7 J/(mol K)
Rotational constants (GHz): 1.310, 0.293, 0.269

C#CC[C@@H]1CC[C@@H](NC(C)=O)C1, C10H15NO

27
C#CC[C@@H]1CC[C@@H](NC(C)=O)C1 C10H15NO
H -1.843 0.277 -0.013
H 0.153 -1.833 0.780
C -1.204 -0.550 -0.322
C 1.100 1.970 1.725
H -2.598 -2.016 0.439
C 1.048 -0.255 -1.258
C -2.115 -1.768 -0.509
H -0.704 0.863 -1.906
H 0.137 3.711 2.464
H 1.400 -1.271 -1.434
H -0.418 -0.467 1.742
H 1.879 3.862 2.286
C -1.391 -2.943 -0.996
H 0.846 2.057 -0.297
C -0.764 -3.889 -1.402
C 0.979 3.472 1.818
H 2.016 -0.325 0.715
H -0.698 -0.804 -2.449
O 1.315 1.278 2.706
H -2.910 -1.528 -1.217
C 1.094 0.009 0.243
C -0.117 -0.775 0.744
H -0.228 -4.735 -1.755
H 1.682 0.423 -1.831
C -0.442 -0.154 -1.613
N 0.944 1.437 0.486
H 0.836 3.953 0.852

Harmonic vibrations (cm^-1): 29, 42, 56, 62, 88, 142, 154, 208, 284, 329, 341, 354, 366, 411, 454, 599, 605, 621, 640, 649, 653, 716, 804, 852, 869, 911, 916, 941, 960, 986, 1005, 1020, 1059, 1072, 1088, 1101, 1107, 1188, 1215, 1241, 1260, 1269, 1296, 1317, 1326, 1336, 1352, 1360, 1391, 1395, 1408, 1480, 1482, 1488, 1494, 1496, 1510, 1541, 1743, 2171, 3039, 3047, 3049, 3056, 3056, 3065, 3082, 3089, 3096, 3111, 3130, 3141, 3147, 3462, 3652
Zero-point energy: 612.9 kJ/mol
Entropy at 298.15 K (vibrations below 60 cm^-1 counted as 60): 476.3 J/(mol K)
Rotational constants (GHz): 2.215, 0.463, 0.451

C#CC[C@@H]1CC[C@H](NC(C)=O)C1, C10H15NO

27
C#CC[C@@H]1CC[C@H](NC(C)=O)C1 C10H15NO
C 1.718 0.961 -0.064
C -0.361 1.676 -1.070
N 0.227 -0.619 1.098
C 0.974 -1.529 1.768
O 1.991 -1.225 2.371
H -0.532 -3.029 1.295
C 0.634 0.772 1.000
H 0.461 -3.349 2.734
C -0.531 1.617 0.470
H -1.385 1.234 -2.919
H 1.465 1.284 -2.226
H -1.493 1.196 0.766
H 0.971 1.081 1.987
C 0.466 -2.950 1.723
H -0.211 2.715 -1.367
H 2.164 1.951 0.055
H -0.558 -0.932 0.551
H -2.439 1.822 -1.646
H 1.156 -3.547 1.131
H 0.679 -0.154 -1.584
C 0.926 0.887 -1.366
H -0.474 2.618 0.894
H 2.507 0.217 0.026
H -2.552 -2.334 -1.023
C -1.957 -0.202 -1.519
C -1.583 1.175 -1.847
C -2.262 -1.335 -1.239

Harmonic vibrations (cm^-1): 44, 58, 62, 69, 109, 142, 178, 225, 306, 319, 343, 361, 403, 451, 481, 563, 610, 628, 635, 656, 659, 721, 785, 851, 877, 903, 913, 934, 961, 1003, 1010, 1024, 1059, 1068, 1078, 1107, 1122, 1168, 1214, 1248, 1256, 1284, 1301, 1308, 1324, 1340, 1349, 1362, 1386, 1396, 1409, 1479, 1480, 1490, 1495, 1497, 1510, 1560, 1740, 2166, 3039, 3042, 3046, 3053, 3054, 3060, 3084, 3102, 3104, 3113, 3125, 3135, 3150, 3454, 3609
Zero-point energy: 614.0 kJ/mol
Entropy at 298.15 K (vibrations below 60 cm^-1 counted as 60): 469.4 J/(mol K)
Rotational constants (GHz): 1.373, 0.705, 0.535